Computed geometry and vibrations (gas phase, Å, at the energy minimum)

**C#CC/C=C/CO[C@H](C=C)CC=C, C12H16O**

29
C#CC/C=C/CO[C@H](C=C)CC=C
H -2.79 3.28 2.13
H -0.82 -0.65 1.14
O 0.79 -1.48 -0.60
H -0.40 -2.89 -1.38
H 2.68 1.14 0.11
H 1.63 1.15 -4.00
H 3.14 -0.57 0.02
H -3.23 -0.90 2.07
C 1.22 -0.13 -0.79
C -0.39 -1.80 -1.31
C -2.86 2.26 1.86
H -2.55 -1.44 -1.25
H 1.99 1.93 2.29
C -1.65 -1.32 -0.66
H -0.33 -1.41 -2.33
C -1.72 -0.78 0.56
C -3.01 -0.32 1.18
H 0.38 0.55 -0.59
H 2.55 -0.55 -2.49
H 1.57 -1.09 1.93
H 0.40 1.63 -2.71
C 1.72 0.09 -2.18
C 1.73 0.91 2.54
H 1.37 0.72 3.54
C 2.31 0.12 0.24
H -3.84 -0.47 0.49
C 1.23 1.00 -3.01
C 1.84 -0.08 1.65
C -2.95 1.10 1.56

Frequencies (harmonic, cm-1): 23, 36, 47, 66, 80, 94, 117, 182, 184, 220, 248, 276, 302, 328, 344, 388, 414, 456, 494, 516, 640, 648, 654, 695, 702, 764, 828, 899, 934, 938, 951, 952, 961, 975, 995, 1005, 1022, 1031, 1062, 1087, 1104, 1154, 1160, 1178, 1215, 1263, 1297, 1298, 1309, 1317, 1322, 1325, 1352, 1364, 1382, 1414, 1456, 1466, 1474, 1480, 1496, 1689, 1693, 1731, 2175, 3011, 3020, 3035, 3036, 3069, 3084, 3092, 3136, 3138, 3140, 3152, 3168, 3178, 3233, 3233, 3465
Zero-point energy: 6.687 eV
Entropy at 298.15 K (vibrations below 60 cm^-1 counted as 60): 515.9 J/(mol K)
Rotational constants (GHz): 0.845, 0.514, 0.420

**C#CC/C=C\CO[C@H](C=C)CC=C, C12H16O**

29
C#CC/C=C\CO[C@H](C=C)CC=C
C -0.15 1.00 -1.34
H 1.06 1.71 1.80
H -0.22 2.57 0.94
C 0.35 0.73 0.05
H 3.64 3.74 0.11
C 0.69 -2.19 0.76
O 1.53 -0.06 0.01
H 0.67 -1.45 -1.27
H -0.84 -3.21 1.73
C 2.94 3.11 0.63
H -1.88 -3.58 -0.58
H 3.25 2.67 1.57
C -2.81 -1.93 0.31
C -3.78 -1.39 0.78
C -0.54 -2.69 0.83
H -1.27 -2.02 -1.09
H 0.59 1.36 -2.05
H -4.64 -0.91 1.19
C 0.70 2.00 0.81
H 1.35 -2.33 1.61
H -1.74 1.06 -2.73
H 1.44 3.31 -0.81
H 2.27 -1.82 -0.63
C 1.73 2.86 0.14
C -1.61 -2.58 -0.22
H -0.43 0.20 0.61
C 1.29 -1.41 -0.38
C -1.41 0.82 -1.72
H -2.16 0.45 -1.03

Frequencies (harmonic, cm-1): 19, 45, 59, 70, 77, 91, 109, 163, 205, 226, 282, 306, 316, 329, 363, 411, 440, 460, 534, 541, 604, 647, 652, 654, 736, 770, 846, 881, 931, 934, 942, 949, 962, 969, 1002, 1009, 1019, 1026, 1038, 1067, 1099, 1130, 1147, 1189, 1237, 1267, 1280, 1300, 1308, 1318, 1323, 1337, 1361, 1377, 1389, 1442, 1454, 1468, 1474, 1480, 1511, 1688, 1696, 1713, 2174, 3004, 3038, 3040, 3045, 3091, 3098, 3104, 3134, 3142, 3152, 3152, 3159, 3172, 3230, 3236, 3462
Zero-point energy: 6.702 eV
Entropy at 298.15 K (vibrations below 60 cm^-1 counted as 60): 512.3 J/(mol K)
Rotational constants (GHz): 1.232, 0.449, 0.387

**C#CC/C=C/CO[C@H](C=C)c1ccc(N)cc1, C15H17NO**

34
C#CC/C=C/CO[C@H](C=C)c1ccc(N)cc1
H 0.47 2.45 2.16
C -0.67 2.93 -0.99
H 2.32 -0.61 0.45
H -0.97 -1.45 0.14
C -0.13 3.25 0.26
C -1.03 1.63 -1.30
O -0.53 -1.29 -1.87
H -0.15 0.13 1.61
C 1.51 -1.65 3.84
H -0.80 3.72 -1.73
C 0.04 2.22 1.19
C 2.56 -2.52 1.54
C 1.38 -2.13 -0.63
C 2.09 -1.67 0.40
H 1.24 -0.23 -1.58
C -0.31 0.92 0.88
H 0.30 4.78 1.52
H 1.09 -1.31 4.75
H -1.45 1.40 -2.27
H 1.26 -1.60 -2.70
C 0.89 -1.26 -1.74
C -0.85 0.60 -0.37
H -3.33 -0.65 -0.16
H 1.10 -3.18 -0.68
H -0.19 5.26 0.01
H -4.30 -1.40 -2.25
C -1.22 -0.82 -0.72
C -2.69 -0.95 -0.99
H 2.29 -3.56 1.38
N 0.29 4.55 0.54
C 2.00 -2.06 2.81
H -2.61 -1.65 -2.97
H 3.65 -2.48 1.61
C -3.23 -1.35 -2.14

Frequencies (harmonic, cm-1): 19, 30, 48, 52, 72, 99, 106, 168, 171, 196, 213, 225, 278, 281, 314, 329, 354, 394, 413, 419, 440, 496, 515, 553, 567, 601, 633, 643, 649, 651, 660, 749, 818, 822, 834, 846, 866, 909, 943, 945, 950, 957, 979, 981, 1001, 1014, 1024, 1034, 1076, 1092, 1110, 1128, 1142, 1157, 1195, 1220, 1230, 1282, 1288, 1305, 1308, 1319, 1326, 1353, 1356, 1362, 1378, 1408, 1446, 1473, 1475, 1500, 1556, 1635, 1655, 1672, 1691, 1724, 2173, 2990, 3024, 3041, 3088, 3094, 3143, 3151, 3154, 3162, 3168, 3168, 3178, 3187, 3254, 3462, 3566, 3668
Zero-point energy: 7.674 eV
Entropy at 298.15 K (vibrations below 60 cm^-1 counted as 60): 558.4 J/(mol K)
Rotational constants (GHz): 0.479, 0.360, 0.247